Isomers of C10H15N3O, computed (gas phase, 298.15 K, ±1 kJ/mol):

isomer,enthalpy above the lowest of these (kJ/mol)
C1Cc2onnc2[C@@H]2CCCN[C@@H]2C1,0.0
C1CN[C@@H]2CCCc3onnc3[C@H]2C1,6.5